Bond strengths of CS(=O)(=O)CC(=O)C=CCCN, calculated (isolated molecules, 298.15 K, some bonds left out, ±0.02 eV)

bond: radicals formed; bond dissociation enthalpy (eV)
C-H: CS(=O)(=O)CC(=O)[C]=CCCN + [H]; 4.885
C-H: CS(=O)(=O)CC(=O)C=[C]CCN + [H]; 4.624
C-C: [CH]=CC(=O)CS(C)(=O)=O + [CH2]CN; 4.528
C-C: CS(=O)(=O)C[C]=O + [CH]=CCCN; 4.409
N-H: CS(=O)(=O)CC(=O)C=CCC[NH] + [H]; 4.397
C-H: CS(=O)(=O)[CH]C(=O)C=CCCN + [H]; 4.365
C-H: CS(=O)(=O)CC(=O)C=CC[CH]N + [H]; 4.060
C-N: [CH2]CC=CC(=O)CS(C)(=O)=O + [NH2]; 3.806
C-C: [CH2]S(C)(=O)=O + NCCC=C[C]=O; 3.761
C-H: CS(=O)(=O)CC(=O)C=C[CH]CN + [H]; 3.656
C-S: [CH3] + NCCC=CC(=O)C[S](=O)=O; 3.218
C-S: C[S](=O)=O + [CH2]C(=O)C=CCCN; 2.914
C-C: [CH2]C=CC(=O)CS(C)(=O)=O + [CH2]N; 2.894